# Geometry of C=C(C)COCOC, C6H12O2, calculated (isolated molecules, Å, at the energy minimum)

Rotational constants (GHz): 4.263, 1.100, 1.011

20
C6H12O2
O 2.067 0.432 0.492
H -2.443 0.287 0.920
C -0.383 -0.013 -0.960
H 3.733 1.174 -0.377
H -3.179 -0.159 -0.605
C -2.578 -0.539 0.222
H -0.908 0.418 -1.813
H 0.130 -2.602 -0.497
H 0.541 -0.476 -1.311
H 0.816 1.663 1.563
H 0.429 -0.093 1.488
H -1.465 -3.040 0.333
O -0.086 1.100 -0.116
H 2.218 1.846 -1.023
H -3.132 -1.333 0.719
H 2.811 2.364 0.569
C 0.787 0.773 0.930
C -0.841 -2.291 -0.136
C 2.736 1.519 -0.121
C -1.253 -1.029 -0.276